## Heats of reaction (calculated, gas phase, 298.15 K, ±0.03 eV)

{"reaction": "COCC(=O)CC(=O)N=[N+]=[N-] + C#C = COCC(=O)CC(=O)n1ccnn1", "type": "addition of acetylene to the azide", "delta_h_ev": -2.610}
{"reaction": "COCC(=O)CC(=O)N=[N+]=[N-] + O = COCC(O)(O)CC(=O)N=[N+]=[N-]", "type": "hydration of the carbonyl group", "delta_h_ev": -0.390}
{"reaction": "COCC(=O)CC(=O)N=[N+]=[N-] + ClCl = [N-]=[N+]=NC(=O)CC(=O)COCCl + Cl", "type": "chlorination of a saturated carbon", "delta_h_ev": -1.360}
{"reaction": "COCC(=O)CC(=O)N=[N+]=[N-] + C#N = COCC(O)(C#N)CC(=O)N=[N+]=[N-]", "type": "addition of hydrogen cyanide to the carbonyl group", "delta_h_ev": -0.577}
{"reaction": "CS(=O)C(CC=O)CCc1ccccc1 + C = C=O + CCC(CCc1ccccc1)S(C)=O", "type": "exchange of groups with methane", "delta_h_ev": 0.499}
{"reaction": "CS(=O)C(CC=O)CCc1ccccc1 + ClCl = CS(=O)C(CC=O)C(Cl)Cc1ccccc1 + Cl", "type": "chlorination of a saturated carbon", "delta_h_ev": -1.287}
{"reaction": "CS(=O)C(CC=O)CCc1ccccc1 + [H][H] = CS(=O)C(CCO)CCc1ccccc1", "type": "hydrogenation of the C=O bond", "delta_h_ev": -0.782}
{"reaction": "CS(=O)C(CC=O)CCc1ccccc1 + O = CS(=O)C(CCc1ccccc1)CC(O)O", "type": "hydration of the carbonyl group", "delta_h_ev": -0.396}
{"reaction": "O=C1OC(c2ccccc2)CC1Br + ClCl = O=C1OC(c2ccccc2)C(Cl)C1Br + Cl", "type": "chlorination of a saturated carbon", "delta_h_ev": -1.170}
{"reaction": "O=C1OC(c2ccccc2)CC1Br + ClCl = O=C1OC(Cl)(c2ccccc2)CC1Br + Cl", "type": "chlorination of a saturated carbon", "delta_h_ev": -1.278}
{"reaction": "O=C1OC(c2ccccc2)CC1Br = O=C1C=CC(c2ccccc2)O1 + Br", "type": "loss of hydrogen bromide", "delta_h_ev": 0.480}
{"reaction": "O=C1OC(c2ccccc2)CC1Br + ClCl = O=C1OC(c2ccc(Cl)cc2)CC1Br + Cl", "type": "chlorination of the aromatic ring", "delta_h_ev": -1.259}
{"reaction": "CC(=O)CCCC(C)=O + CN = CN=C(C)CCCC(C)=O + O", "type": "imine formation with methylamine", "delta_h_ev": -0.059}
{"reaction": "CC(=O)CCCC(C)=O + [H][H] = CC(=O)CCCC(C)O", "type": "hydrogenation of the C=O bond", "delta_h_ev": -0.635}
{"reaction": "CC(=O)CCCC(C)=O + ClCl = CC(=O)CCC(Cl)C(C)=O + Cl", "type": "chlorination of a saturated carbon", "delta_h_ev": -1.236}
{"reaction": "CC(=O)CCCC(C)=O + O = CC(=O)CCCC(C)(O)O", "type": "hydration of the carbonyl group", "delta_h_ev": -0.218}